## Deprotonation enthalpies of C=CCC(C(C)=O)P(C(F)F)N(C(N)=O)C(=O)c1nnn[nH]1, computed (gas phase, 298.15 K, from a machine-learned potential, ±0.7 kcal/mol)

ion formed	atom	deprotonation enthalpy (kcal/mol)
C=CCC(C(C)=O)P(C(F)F)N(C(N)=O)C(=O)c1nnn[n-]1	N	316.2
C=CC[C-](C(C)=O)P(C(F)F)N(C(N)=O)C(=O)c1nnn[nH]1	C	331.6
C=CCC(C(C)=O)P(C(F)F)N(C([NH-])=O)C(=O)c1nnn[nH]1	N	334.4